Electron affinities of radicals, calculated (isolated molecules, 298.15 K, ±0.02 eV)

radical,anion,electron affinity (eV)
N#C[C]1SCC1C(F)F,N#C[C-]1SCC1C(F)F,1.745
NC([CH]C=O)CBr,NC([CH-]C=O)CBr,2.401